**Bonds broken and formed, calculated (isolated molecules, 298.15 K, bond dissociation enthalpies in kJ/mol, machine-learned potential, ±2 kJ/mol)**

C=CCCCC(N)=O + [H][H] (hydrogen) → C=CCC (1-butene) + CC(N)=O (acetamide): ΔH -37.2 kJ/mol
  broken: C-C in C=CCCCC(N)=O 364.7, H-H in [H][H] (hydrogen) 435.4
  formed: C-H in C=CCC (1-butene) 425.1, C-H in CC(N)=O (acetamide) 412.2

CCCCCCN(C)C + ClCl (chlorine) → CCCC(Cl)CCN(C)C + Cl (hydrogen chloride): ΔH -137.1 kJ/mol
  broken: C-H in CCCCCCN(C)C 414.5, Cl-Cl in ClCl (chlorine) 242.0
  formed: C-Cl in CCCC(Cl)CCN(C)C 362.5, H-Cl in Cl (hydrogen chloride) 431.1